Bonds broken and formed, computed (gas phase, 298.15 K, bond dissociation enthalpies in kcal/mol, ±0.5 kcal/mol):

N=C(S)CC1CO1 + hydrogen, [H][H] → N=CS + methyloxirane, CC1CO1; broken C-C in N=C(S)CC1CO1 85.3, H-H in hydrogen, [H][H] 104.1; formed C-H in N=CS 93.7, C-H in methyloxirane, CC1CO1 99.7; ΔH 189.4 - 193.4 = -4.0 kcal/mol

CC(=O)OCCCCCCO + hydrogen, [H][H] → water, O + CCCCCCOC(C)=O; broken O-C in CC(=O)OCCCCCCO 94.0, H-H in hydrogen, [H][H] 104.1; formed O-H in water, O 118.6, C-H in CCCCCCOC(C)=O 101.7; ΔH 198.1 - 220.3 = -22.2 kcal/mol